## Geometry, computed (isolated molecules, Å, at the energy minimum)

24
C10H10F2O2
H -0.8313 -4.3119 -0.2157
F -0.4745 -2.9471 -1.6367
C -0.4477 0.3838 1.0005
H -2.4687 -1.1494 -1.2722
F -2.4288 -3.8742 -1.3388
C 0.6451 1.2462 1.0581
H 1.2930 1.4872 -2.2526
H 0.9920 1.5960 2.0175
H -2.9195 -0.6631 0.3728
H 3.1985 2.1321 1.6705
H 3.6824 3.6003 0.7936
O -1.6804 -2.6444 1.4828
C -2.1087 -1.0366 -0.2510
O 2.3345 2.4823 -0.1832
C 0.7952 1.1706 -1.3475
H -0.6425 -0.0553 -2.3415
C -0.2893 0.3117 -1.3871
C 2.8475 2.9560 1.0467
C -1.3045 -3.4607 -0.6993
H 2.0978 3.5306 1.5930
C -1.7042 -2.3807 0.3052
C 1.2680 1.6427 -0.1224
C -0.9302 -0.0889 -0.2137
H -0.9238 0.0727 1.9211
SMILES: COc1ccc(CC(=O)C(F)F)cc1

25
C10H11NO3
H -1.7746 -3.9383 -1.1775
O 1.0833 3.3982 0.5189
H 4.2972 1.7402 1.1219
H -1.5743 2.0411 -0.7480
C -0.6250 -1.6472 -0.1101
C -1.2965 -1.2918 -1.2755
C -0.2710 1.7402 1.6133
C -0.3007 -0.6633 0.8240
H -0.2141 -3.6287 -1.9773
C -1.6391 0.0434 -1.4997
H -1.6437 -4.0467 -2.9464
H -0.3476 -2.6712 0.0855
C -0.6447 0.6656 0.6164
C 1.0160 2.3761 1.1647
H -0.1327 1.3045 2.6001
C 2.3067 1.6211 1.5316
N 3.3948 2.1318 0.9302
O -1.6595 -2.1657 -2.2514
C -1.3110 1.0074 -0.5643
C -1.2963 -3.5193 -2.0645
H -1.0324 2.5165 1.6467
H 3.2916 2.9498 0.3571
H 0.2387 -0.9376 1.7202
H -2.1589 0.2991 -2.4118
O 2.2937 0.6749 2.2959
SMILES: COc1ccc(CC(=O)C(N)=O)cc1

26
C11H12O3
H -1.1699 2.1881 1.3228
H -0.7754 0.1873 -3.0769
C -1.3647 -1.5643 -2.0773
H 0.0294 3.6736 2.5705
O -2.5381 -1.4120 -2.3391
H -0.4164 -3.7392 0.5080
O 0.4737 -3.0750 -1.3005
H 0.5425 -0.9837 -2.8390
C 0.8705 1.4861 1.2581
H -1.8197 1.0515 -0.7469
C 0.4109 2.8294 3.1471
H 2.1360 -0.5050 -1.1718
C -0.9277 -2.8467 -1.4335
C 1.7966 0.7275 0.5404
C -0.3212 -0.5098 -2.3748
H 0.9580 3.1972 4.0082
C 0.1110 0.2020 -1.1148
C 1.4163 0.0946 -0.6307
H -0.4239 2.2121 3.4824
O 1.3359 2.0707 2.3929
H 2.8057 0.6483 0.9183
C -0.8014 0.9601 -0.3904
H -0.0891 -1.9280 0.3961
H -1.5187 -3.7057 -1.7278
C -0.2845 -2.8625 -0.1123
C -0.4359 1.6036 0.7907
SMILES: COc1ccc(CC(=O)[C@@H]2CO2)cc1